## Computed isomers of C8H14F2O2 (isolated molecules, 298.15 K, ±0.9 kJ/mol)

isomer: relative enthalpy (kJ/mol)
- CCOC(F)(F)[C@@H]1CCO[C@H]1C: 0
- CCOC(F)(F)[C@@H]1CCO[C@@H]1C: 12